# Bond lengths and angles of C=C(/C=C\P(C)C)c1ccc(N)cc1, computed (isolated molecules, atoms numbered as in the SMILES, hydrogens last)

bond	length (Å)
C1=C2	1.346
C2-C3	1.469
C3=C4	1.347
C4-P5	1.817
P5-C6	1.839
P5-C7	1.841
C2-C8	1.479
C8:C9	1.398
C9:C10	1.386
C10:C11	1.398
C11-N12	1.396
C11:C13	1.395
C13:C14	1.387
C14:C8	1.396

angle	value (degrees)
C1-C2-C3	118.3
C1-C2-C8	120.3
C3-C2-C8	121.4
C2-C3-C4	130.5
C3-C4-P5	133.6
C4-P5-C6	103.3
C4-P5-C7	96.8
C6-P5-C7	98.2
C2-C8-C9	121.0
C2-C8-C14	121.1
C9-C8-C14	117.8
C8-C9-C10	121.3
C9-C10-C11	120.4
C10-C11-N12	120.6